Electron affinities of radicals, computed (isolated molecules, 298.15 K, ±0.03 eV)

radical,anion,electron affinity (eV)
[CH2]C(=O)c1c(F)nc(P(C)C)nc1CCO,[CH2-]C(=O)c1c(F)nc(P(C)C)nc1CCO,2.985